Bonds broken and formed (computed, gas phase, 298.15 K, bond dissociation enthalpies in kJ/mol, ±3 kJ/mol)

CC(C(=O)c1cnsc1)(c1c(C(=O)O)c[nH]c1F)[N+](=O)[O-] + O (water) -> O=C(O)O + CC(C(=O)c1cnsc1)(c1cc[nH]c1F)[N+](=O)[O-]; broken C-C in CC(C(=O)c1cnsc1)(c1c(C(=O)O)c[nH]c1F)[N+](=O)[O-] 478.0, O-H in O (water) 496.4; formed C-O in O=C(O)O 465.2, C-H in CC(C(=O)c1cnsc1)(c1cc[nH]c1F)[N+](=O)[O-] 504.0; ΔH 974.4 - 969.2 = 5.2 kJ/mol